Conformers, computed (isolated molecules, atoms numbered as in the SMILES, hydrogens last, ±0.1 kcal/mol):

**CC(=O)[C@]1(CCO)C[C@H](CN)C[C@H](N[C@]2(O)CCCCOCC2)C1**

conformer,shape,ΔE (kcal/mol)
1,C1-C2-C4-C5 -78°; C2-C4-C5-C6 -56°; C4-C5-C6-O7 73°; C5-C6-O7-H32 -86°; C8-C9-C10-N11 -64°; C2 on C4 equatorial; C5 on C4 axial; C10 on C9 equatorial; N14 on C13 equatorial; hydrogen bond O7-H···O3 2.23 Å,0.00
2,C1-C2-C4-C5 131°; C2-C4-C5-C6 -78°; C4-C5-C6-O7 51°; C5-C6-O7-H32 174°; C8-C9-C10-N11 -62°; C2 on C4 equatorial; C5 on C4 axial; C10 on C9 equatorial; N14 on C13 equatorial,0.84
3,C1-C2-C4-C5 -46°; C2-C4-C5-C6 -64°; C4-C5-C6-O7 167°; C5-C6-O7-H32 173°; C8-C9-C10-N11 175°; C2 on C4 equatorial; C5 on C4 axial; C10 on C9 equatorial; N14 on C13 equatorial,0.99
4,C1-C2-C4-C5 -60°; C2-C4-C5-C6 -66°; C4-C5-C6-O7 68°; C5-C6-O7-H32 -82°; C8-C9-C10-N11 -70°,2.40
5,C1-C2-C4-C5 161°; C2-C4-C5-C6 -71°; C4-C5-C6-O7 172°; C5-C6-O7-H32 -63°; C8-C9-C10-N11 178°; C2 on C4 equatorial; C5 on C4 axial; C10 on C9 equatorial; N14 on C13 equatorial,4.25

**CC(=O)[C@]1(CCO)C[C@H](CN)C[C@H](N[C@@]2(O)CCCCOCC2)C1**

conformer,shape,ΔE (kcal/mol)
1,C1-C2-C4-C5 170°; C2-C4-C5-C6 76°; C4-C5-C6-O7 -179°; C5-C6-O7-H32 177°; C8-C9-C10-N11 171°; C2 on C4 equatorial; C5 on C4 axial; C10 on C9 equatorial; N14 on C13 equatorial,0.00
2,C1-C2-C4-C5 -71°; C2-C4-C5-C6 -63°; C4-C5-C6-O7 67°; C5-C6-O7-H32 -84°; C8-C9-C10-N11 67°; C2 on C4 equatorial; C5 on C4 axial; C10 on C9 equatorial; N14 on C13 equatorial,0.65
3,C1-C2-C4-C5 51°; C2-C4-C5-C6 60°; C4-C5-C6-O7 84°; C5-C6-O7-H32 174°; C8-C9-C10-N11 174°; C2 on C4 equatorial; C5 on C4 axial; C10 on C9 equatorial; N14 on C13 equatorial; hydrogen bond O16-H···O7 1.95 Å,1.01
4,C1-C2-C4-C5 -63°; C2-C4-C5-C6 -53°; C4-C5-C6-O7 175°; C5-C6-O7-H32 67°; C8-C9-C10-N11 175°; C2 on C4 equatorial; C5 on C4 axial; C10 on C9 equatorial; N14 on C13 equatorial,2.00
5,C1-C2-C4-C5 -159°; C2-C4-C5-C6 70°; C4-C5-C6-O7 -174°; C5-C6-O7-H32 -58°; C8-C9-C10-N11 174°; C2 on C4 equatorial; C5 on C4 axial; C10 on C9 equatorial; N14 on C13 equatorial,2.60

**C1CC[C@H]2NC[C@]23CCCC[C@H]3C1**

conformer,shape,ΔE (kcal/mol)
1,C6 on C7 axial; C4 on C7 equatorial; C13 on C12 equatorial,0.00
2,C6 on C7 axial; C4 on C7 equatorial; C13 on C12 equatorial,0.99
3,C6 on C7 axial; C4 on C7 equatorial; C13 on C12 equatorial,2.06
4,differs in other angles,5.45
5,differs in other angles,5.49

**C1CC[C@H]2NC[C@]23CCCC[C@@H]3C1**

conformer,shape,ΔE (kcal/mol)
1,C6 on C7 equatorial; C4 on C7 axial; C13 on C12 equatorial,0.00
2,C6 on C7 axial; C4 on C7 equatorial; C13 on C12 axial,0.06
3,differs in other angles,3.30
4,differs in other angles,4.63
5,differs in other angles,7.72

**CNc1cccc(SC)n1**

conformer,shape,ΔE (kcal/mol)
1,C1-N2-C3-C4 -16°; C6-C7-S8-C9 179°,0.00
2,C1-N2-C3-C4 -167°; C6-C7-S8-C9 -179°,0.24

**FC(F)(F)O[C@H]1CCO1**

conformer,shape,ΔE (kcal/mol)
1,F1-C2-O5-C6 175°; C2-O5-C6-C7 168°,0.00
2,F1-C2-O5-C6 -175°; C2-O5-C6-C7 104°,1.05
3,F1-C2-O5-C6 -161°; C2-O5-C6-C7 -31°,1.90